Bond strengths, calculated (gas phase, 298.15 K, some bonds left out, ±0.02 eV):

CC1CCCC(F)O1

bond: radicals formed | bond dissociation enthalpy (eV)
C-C: methyl radical ([CH3]) + FC1CCC[CH]O1 | 3.916
C-F: CC1CCC[CH]O1 + fluorine atom ([F]) | 5.138
C-H: [CH2]C1CCCC(F)O1 + hydrogen atom ([H]) | 4.469
C-H: C[C]1CCCC(F)O1 + hydrogen atom ([H]) | 4.179
C-H: CC1[CH]CCC(F)O1 + hydrogen atom ([H]) | 4.365
C-H: CC1C[CH]CC(F)O1 + hydrogen atom ([H]) | 4.319
C-H: CC1CCC[C](F)O1 + hydrogen atom ([H]) | 4.279

CC1CCCC(N)O1

C-C: methyl radical ([CH3]) + NC1CCC[CH]O1 | 3.840
C-N: CC1CCC[CH]O1 + amino radical ([NH2]) | 3.908
C-H: [CH2]C1CCCC(N)O1 + hydrogen atom ([H]) | 4.456
C-H: C[C]1CCCC(N)O1 + hydrogen atom ([H]) | 4.115
C-H: CC1[CH]CCC(N)O1 + hydrogen atom ([H]) | 4.366
C-H: CC1C[CH]CC(N)O1 + hydrogen atom ([H]) | 4.285
C-H: CC1CC[CH]C(N)O1 + hydrogen atom ([H]) | 4.369
C-H: CC1CCC[C](N)O1 + hydrogen atom ([H]) | 4.080
N-H: CC1CCCC([NH])O1 + hydrogen atom ([H]) | 4.445

CC1CCCCO1

C-C: methyl radical ([CH3]) + [CH]1CCCCO1 | 3.846
C-H: [CH2]C1CCCCO1 + hydrogen atom ([H]) | 4.457
C-H: C[C]1CCCCO1 + hydrogen atom ([H]) | 4.117
C-H: CC1[CH]CCCO1 + hydrogen atom ([H]) | 4.362
C-H: CC1C[CH]CCO1 + hydrogen atom ([H]) | 4.293
C-H: CC1CC[CH]CO1 + hydrogen atom ([H]) | 4.352
C-H: CC1CCC[CH]O1 + hydrogen atom ([H]) | 4.163

CCC1CCCC(Br)O1

C-C: methyl radical ([CH3]) + [CH2]C1CCCC(Br)O1 | 3.949
C-C: ethyl radical ([CH2]C) + BrC1CCC[CH]O1 | 3.888
C-Br: CCC1CCC[CH]O1 + bromine atom ([Br]) | 3.095
C-H: [CH2]CC1CCCC(Br)O1 + hydrogen atom ([H]) | 4.412
C-H: C[CH]C1CCCC(Br)O1 + hydrogen atom ([H]) | 4.338
C-H: CC[C]1CCCC(Br)O1 + hydrogen atom ([H]) | 4.193
C-H: CCC1[CH]CCC(Br)O1 + hydrogen atom ([H]) | 4.355
C-H: CCC1C[CH]CC(Br)O1 + hydrogen atom ([H]) | 4.326
C-H: CCC1CCC[C](Br)O1 + hydrogen atom ([H]) | 4.245

CCC1CCCC(C#N)O1

C-C: methyl radical ([CH3]) + [CH2]C1CCCC(C#N)O1 | 3.950
C-C: ethyl radical ([CH2]C) + N#CC1CCC[CH]O1 | 3.894
C-C: CCC1CCC[CH]O1 + [C]#N | 5.003
C-H: [CH2]CC1CCCC(C#N)O1 + hydrogen atom ([H]) | 4.413
C-H: C[CH]C1CCCC(C#N)O1 + hydrogen atom ([H]) | 4.334
C-H: CC[C]1CCCC(C#N)O1 + hydrogen atom ([H]) | 4.181
C-H: CCC1[CH]CCC(C#N)O1 + hydrogen atom ([H]) | 4.367
C-H: CCC1C[CH]CC(C#N)O1 + hydrogen atom ([H]) | 4.317
C-H: CCC1CC[CH]C(C#N)O1 + hydrogen atom ([H]) | 4.430
C-H: CCC1CCC[C](C#N)O1 + hydrogen atom ([H]) | 3.828

CCC1CCCC(C(=O)O)O1

C-C: methyl radical ([CH3]) + [CH2]C1CCCC(C(=O)O)O1 | 3.954
C-C: ethyl radical ([CH2]C) + O=C(O)C1CCC[CH]O1 | 3.863
C-C: CCC1CCC[CH]O1 + O=[C]O | 3.857
C-O: CCC1CCCC([C]=O)O1 + hydroxyl radical ([OH]) | 4.750
C-H: [CH2]CC1CCCC(C(=O)O)O1 + hydrogen atom ([H]) | 4.414
C-H: C[CH]C1CCCC(C(=O)O)O1 + hydrogen atom ([H]) | 4.337
C-H: CC[C]1CCCC(C(=O)O)O1 + hydrogen atom ([H]) | 4.176
C-H: CCC1[CH]CCC(C(=O)O)O1 + hydrogen atom ([H]) | 4.367
C-H: CCC1C[CH]CC(C(=O)O)O1 + hydrogen atom ([H]) | 4.307
C-H: CCC1CC[CH]C(C(=O)O)O1 + hydrogen atom ([H]) | 4.366
O-H: CCC1CCCC(C([O])=O)O1 + hydrogen atom ([H]) | 4.812